**Proton affinities, calculated (gas phase, 298.15 K, ±2 kJ/mol)**

NC(Cc1ccccc1)C(=O)OCO

ion formed: atom | proton affinity (kJ/mol)
[NH3+]C(Cc1ccccc1)C(=O)OCO: N | 931
NC(Cc1ccccc1)C(=[OH+])OCO: O | 886
NC(Cc1ccccc1)C(=O)OC[OH2+]: O | 813

CS(=O)(=O)c1ccc(Cl)s1

CS(=O)(=[OH+])c1ccc(Cl)s1: O | 811